Computed conformers (isolated molecules, atoms numbered as in the SMILES, hydrogens last, ±0.4 kJ/mol):

**NC(=O)c1ccccc1NC(=O)Nc1ncncn1**

conformer: shape | energy above the lowest (kJ/mol)
- 1: H20-N1-C2-O3 7°; N1-C2-C4-C5 -34°; C8-C9-N10-C11 21°; C9-N10-C11-O12 2°; N10-C11-N13-C14 0°; hydrogen bond N10-H···O3 2.00 Å; hydrogen bond N10-H···N19 1.93 Å | 0.00
- 2: H20-N1-C2-O3 -15°; N1-C2-C4-C5 48°; C8-C9-N10-C11 -134°; C9-N10-C11-O12 2°; N10-C11-N13-C14 1°; hydrogen bond N10-H···N15 1.92 Å | 14.09
- 3: H20-N1-C2-O3 -162°; N1-C2-C4-C5 -141°; C8-C9-N10-C11 18°; C9-N10-C11-O12 7°; N10-C11-N13-C14 6°; hydrogen bond N10-H···N19 1.89 Å | 14.85

**CC[C@@H]1C[C@@H]1c1ccc(F)cc1**

- 1: C1-C2-C3-C4 156°; C4-C5-C6-C7 -173° | 0.00
- 2: C1-C2-C3-C4 -84°; C4-C5-C6-C7 -147° | 0.73
- 3: C1-C2-C3-C4 10°; C4-C5-C6-C7 40° | 9.12

**C=C(/C=C/C(F)F)[Si](C)(C)C**

- 1: C1-C2-C3-C4 -180°; C3-C4-C5-F6 121°; C1-C2-Si8-C9 118° | 0.00
- 2: C1-C2-C3-C4 -180°; C3-C4-C5-F6 127°; C1-C2-Si8-C9 119° | 3.90
- 3: C1-C2-C3-C4 43°; C3-C4-C5-F6 -122°; C1-C2-Si8-C9 -120° | 7.46

**C=C(/C=C\C(F)F)[Si](C)(C)C**

- 1: C1-C2-C3-C4 -52°; C3-C4-C5-F6 103°; C1-C2-Si8-C9 -1° | 0.00
- 2: C1-C2-C3-C4 65°; C3-C4-C5-F6 39°; C1-C2-Si8-C9 122° | 14.58

**COc1ccc([C@@H]2C=C(CC(=O)O)C2)cc1**

- 1: C1-O2-C3-C4 -180°; C5-C6-C7-C8 51°; C8-C9-C10-C11 -113°; C9-C10-C11-O12 6°; C10-C11-O13-H26 -179° | 0.00
- 2: C1-O2-C3-C4 1°; C5-C6-C7-C8 50°; C8-C9-C10-C11 -111°; C9-C10-C11-O12 4°; C10-C11-O13-H26 -179° | 0.30
- 3: C1-O2-C3-C4 -179°; C5-C6-C7-C8 44°; C8-C9-C10-C11 119°; C9-C10-C11-O12 -1°; C10-C11-O13-H26 180° | 2.13
- 4: C1-O2-C3-C4 0°; C5-C6-C7-C8 36°; C8-C9-C10-C11 121°; C9-C10-C11-O12 -4°; C10-C11-O13-H26 180° | 2.72
- 5: C1-O2-C3-C4 -179°; C5-C6-C7-C8 42°; C8-C9-C10-C11 -116°; C9-C10-C11-O12 105°; C10-C11-O13-H26 178° | 3.20